Calculated heats of reaction (isolated molecules, 298.15 K, from a machine-learned potential, ±0.6 kcal/mol)

| reaction | ΔH (kcal/mol) |
| --- | --- |
| C=COC(C=O)C=Cc1ccc(C#N)cc1 + bromine (BrBr) ⇌ N#Cc1ccc(C=CC(C=O)OC(Br)CBr)cc1 | -27.6 |
| C=COC(C=O)C=Cc1ccc(C#N)cc1 + hydrogen cyanide (C#N) ⇌ C=COC(C=Cc1ccc(C#N)cc1)C(O)C#N | -14.4 |
| C=COC(Cl)C=CCC + hydrogen chloride (Cl) ⇌ CCC=CC(Cl)OCCCl | -12.4 |
| C=COC(Cl)C=CCC + methane (C) ⇌ 1-butene (C=CCC) + C=COC(C)Cl | 3.0 |
| C=COC(Cl)C=CCl + water (O) ⇌ OCCOC(Cl)C=CCl | -8.2 |
| C=COC(Cl)C=CCl + hydrogen ([H][H]) ⇌ CCOC(Cl)C=CCl | -30.0 |
| C=COC(Cl)C=CS(C)=O + water (O) ⇌ C=COC(Cl)C(O)CS(C)=O | -13.4 |
| C=COC(Cl)C=CS(C)=O + bromine (BrBr) ⇌ C=COC(Cl)C(Br)C(Br)S(C)=O | -24.8 |
| C=COC(F)C=CO + methane (C) ⇌ vinyl alcohol (C=CO) + C=COC(C)F | 2.8 |
| C=COC(F)C=CO + chlorine (ClCl) ⇌ C=COC(F)(Cl)C=CO + hydrogen chloride (Cl) | -30.4 |
| C=COC(F)C=C[SiH3] + hydrogen bromide (Br) ⇌ C=COC(F)CC([SiH3])Br | -17.7 |
| C=COC(F)C=C[SiH3] + methane (C) ⇌ C=COC(C)F + C=C[SiH3] | 2.0 |
| C=COC(N)C=CCN + methane (C) ⇌ C=COCN + CC=CCN | 4.9 |
| C=COC(N)C=CCN + hydrogen ([H][H]) ⇌ CCOC(N)C=CCN | -27.0 |
| C=COC(N)C=COC(C)=O + hydrogen chloride (Cl) ⇌ C=COC(N)CC(Cl)OC(C)=O | -16.7 |
| C=COC(N)C=COC(C)=O + hydrogen bromide (Br) ⇌ C=COC(N)C(Br)COC(C)=O | -15.6 |
| C=COC(N)C=Cc1ccc(OC)cc1 + hydrogen chloride (Cl) ⇌ COc1ccc(C=CC(N)OCCCl)cc1 | -10.5 |
| C=COC(N)C=Cc1ccc(OC)cc1 + chlorine (ClCl) ⇌ C=COC(N)(Cl)C=Cc1ccc(OC)cc1 + hydrogen chloride (Cl) | -31.2 |
| C=COC(O)C=CC(F)(F)F + 1,3-butadiene (C=CC=C) ⇌ OC(C=CC(F)(F)F)OC1CC=CCC1 | -39.6 |
| C=COC(O)C=CC(F)(F)F + methane (C) ⇌ C=COC(O)C=CC + fluoroform (FC(F)F) | 5.2 |
| C=COC(O)C=CCF + bromine (BrBr) ⇌ OC(C=CCF)OC(Br)CBr | -27.9 |
| C=COC(O)C=CCF + hydrogen ([H][H]) ⇌ CCOC(O)C=CCF | -28.6 |
| C=COC(O)C=C[SiH3] + 1,3-butadiene (C=CC=C) ⇌ C=COC(O)C1CC=CCC1[SiH3] | -38.6 |
| C=COC(O)C=C[SiH3] + chlorine (ClCl) ⇌ C=COC(O)(Cl)C=C[SiH3] + hydrogen chloride (Cl) | -30.2 |